Calculated proton affinities (isolated molecules, 298.15 K, machine-learned potential, ±0.02 eV):

NCN(C=O)CCCl:

{"ion_formed": "[NH3+]CN(C=O)CCCl", "atom": "N", "proton_affinity_ev": 9.619}
{"ion_formed": "NCN(C=[OH+])CCCl", "atom": "O", "proton_affinity_ev": 9.411}

N#Cc1ncn[nH]1:

{"ion_formed": "N#Cc1[nH]nc[nH+]1", "atom": "N", "proton_affinity_ev": 8.557}
{"ion_formed": "N#Cc1nc[nH+][nH]1", "atom": "N", "proton_affinity_ev": 8.136}
{"ion_formed": "[NH+]#Cc1ncn[nH]1", "atom": "N", "proton_affinity_ev": 7.672}

Cc1cccnn1:

{"ion_formed": "Cc1cccn[nH+]1", "atom": "N", "proton_affinity_ev": 9.696}
{"ion_formed": "Cc1ccc[nH+]n1", "atom": "N", "proton_affinity_ev": 9.649}

CC1CC2CCNCC12:

{"ion_formed": "CC1CC2CC[NH2+]CC12", "atom": "N", "proton_affinity_ev": 9.904}

Cc1cncn1C(F)F:

{"ion_formed": "Cc1c[nH+]cn1C(F)F", "atom": "N", "proton_affinity_ev": 9.697}

Cc1ccc(O)c(C)c1:

{"ion_formed": "Cc1ccc([OH2+])c(C)c1", "atom": "O", "proton_affinity_ev": 7.894}